Bond dissociation enthalpy by substituent (calculated, isolated molecules, 298.15 K, machine-learned potential, ±0.02 eV)

substituent	molecule	product	bond dissociation enthalpy (eV)
fluoro	O=C(OCF)C(O)C1CC1	O=C(OCF)[C](O)C1CC1 + [H]	3.456
trifluoromethyl	O=C(OCC(F)(F)F)C(O)C1CC1	O=C(OCC(F)(F)F)[C](O)C1CC1 + [H]	3.458
hydroxy	O=C(OCO)C(O)C1CC1	O=C(OCO)[C](O)C1CC1 + [H]	3.463
ethyl	CCCOC(=O)C(O)C1CC1	CCCOC(=O)[C](O)C1CC1 + [H]	3.518
chloro	O=C(OCCl)C(O)C1CC1	O=C(OCCl)[C](O)C1CC1 + [H]	3.527

substituent	molecule	product	bond dissociation enthalpy (eV)
dimethylphosphino	CP(C)C=C=CC(F)(F)F	CP(C)C=C=[C]C(F)(F)F + [H]	4.047
methoxycarbonyl	COC(=O)C=C=CC(F)(F)F	COC(=O)C=C=[C]C(F)(F)F + [H]	4.076
H	C=C=CC(F)(F)F	C=C=[C]C(F)(F)F + [H]	4.085
methyl	CC=C=CC(F)(F)F	CC=C=[C]C(F)(F)F + [H]	4.109
aminomethyl	NCC=C=CC(F)(F)F	NCC=C=[C]C(F)(F)F + [H]	4.129

substituent	molecule	product	bond dissociation enthalpy (eV)
carbamoyl	N#Cc1ccc2c(C(N)=O)c[nH]c2c1	N#Cc1c[c]c2c(C(N)=O)c[nH]c2c1 + [H]	4.851
hydroxy	N#Cc1ccc2c(O)c[nH]c2c1	N#Cc1c[c]c2c(O)c[nH]c2c1 + [H]	4.912
benzyl	N#Cc1ccc2c(Cc3ccccc3)c[nH]c2c1	N#Cc1c[c]c2c(Cc3ccccc3)c[nH]c2c1 + [H]	4.949
bromo	N#Cc1ccc2c(Br)c[nH]c2c1	N#Cc1c[c]c2c(Br)c[nH]c2c1 + [H]	4.979
methylsulfonyl	CS(=O)(=O)c1c[nH]c2cc(C#N)ccc12	CS(=O)(=O)c1c[nH]c2cc(C#N)c[c]c12 + [H]	4.994